Proton affinity by substituent (computed, gas phase, 298.15 K, ±0.6 kcal/mol)

substituent      molecule                         product                              proton affinity (kcal/mol)
ethynyl          C#CCOC(=O)c1cccc(C(=O)O)c1       C#CC[OH+]C(=O)c1cccc(C(=O)O)c1       179.0
H                COC(=O)c1cccc(C(=O)O)c1          C[OH+]C(=O)c1cccc(C(=O)O)c1          179.7
hydroxy          O=C(O)c1cccc(C(=O)OCO)c1         O=C(O)c1cccc(C(=O)[OH+]CO)c1         179.8
mercapto         O=C(O)c1cccc(C(=O)OCS)c1         O=C(O)c1cccc(C(=O)[OH+]CS)c1         179.8
vinyl            C=CCOC(=O)c1cccc(C(=O)O)c1       C=CC[OH+]C(=O)c1cccc(C(=O)O)c1       182.4
methylthio       CSCOC(=O)c1cccc(C(=O)O)c1        CSC[OH+]C(=O)c1cccc(C(=O)O)c1        182.6
methyl           CCOC(=O)c1cccc(C(=O)O)c1         CC[OH+]C(=O)c1cccc(C(=O)O)c1         182.7
ethyl            CCCOC(=O)c1cccc(C(=O)O)c1        CCC[OH+]C(=O)c1cccc(C(=O)O)c1        183.5
methoxycarbonyl  COC(=O)COC(=O)c1cccc(C(=O)O)c1   COC(=O)C[OH+]C(=O)c1cccc(C(=O)O)c1   184.8
isopropyl        CC(C)COC(=O)c1cccc(C(=O)O)c1     CC(C)C[OH+]C(=O)c1cccc(C(=O)O)c1     185.1
tert-butyl       CC(C)(C)COC(=O)c1cccc(C(=O)O)c1  CC(C)(C)C[OH+]C(=O)c1cccc(C(=O)O)c1  185.5
acetyl           CC(=O)COC(=O)c1cccc(C(=O)O)c1    CC(=O)C[OH+]C(=O)c1cccc(C(=O)O)c1    190.3